Calculated isomers (isolated molecules, 298.15 K):

C3H4BrNO (±0.16 kcal/mol)

| isomer | enthalpy above the lowest of these (kcal/mol) |
| --- | --- |
| NC(=O)/C=C\Br | 2.1 |
| NC(=O)/C=C/Br | 0.0 |

C4H5NO3 (±0.18 kcal/mol)

| isomer | enthalpy above the lowest of these (kcal/mol) |
| --- | --- |
| C/C(C=O)=C/[N+](=O)[O-] | 2.0 |
| C/C(C=O)=C\[N+](=O)[O-] | 0.0 |

C13H19N3O3S (±0.3 kcal/mol)

| isomer | enthalpy above the lowest of these (kcal/mol) |
| --- | --- |
| CO[C@H]1CCN[C@@]1(NO)[C@H](/C=N/O)Sc1ccccc1 | 2.0 |
| CO[C@H]1CCN[C@]1(NO)[C@@H](/C=N/O)Sc1ccccc1 | 0.9 |
| CO[C@H]1CCN[C@]1(NO)[C@H](/C=N/O)Sc1ccccc1 | 0.5 |
| CO[C@H]1CCN[C@]1(NO)[C@@H](/C=N\O)Sc1ccccc1 | 0.0 |

C10H12O2 (±0.2 kcal/mol)

| isomer | enthalpy above the lowest of these (kcal/mol) |
| --- | --- |
| C=C(C)[C@@H]1C=C[C@@H](C(=O)O)C=C1 | 0.4 |
| C=C(C)[C@@H]1C=C[C@H](C(=O)O)C=C1 | 0.0 |

C13H11NO2 (±0.7 kcal/mol)

| isomer | enthalpy above the lowest of these (kcal/mol) |
| --- | --- |
| COC(=O)c1ccncc1-c1ccccc1 | 16.3 |
| CC(=O)Oc1ccncc1-c1ccccc1 | 11.8 |
| O=C(O)c1ccncc1Cc1ccccc1 | 6.1 |
| O=C(O)c1cccc(Cc2ccccc2)n1 | 0.0 |

C13H19N (±0.6 kcal/mol)

| isomer | enthalpy above the lowest of these (kcal/mol) |
| --- | --- |
| CC(C)c1cccc(NCC2CC2)c1 | 31.8 |
| CN(CC1CCCC1)c1ccccc1 | 21.7 |
| c1ccc(C[C@H]2CCCCCN2)cc1 | 15.9 |
| c1ccc(NCC2CCCCC2)cc1 | 8.6 |
| CC(C)c1nccc2c1CCCCC2 | 5.3 |
| CC(C)(C)c1cc2c(cn1)CCCC2 | 0.0 |

C12H16S (±0.6 kcal/mol)

| isomer | enthalpy above the lowest of these (kcal/mol) |
| --- | --- |
| c1ccc(CCC[C@H]2CCS2)cc1 | 22.5 |
| c1ccc(CC[C@H]2CCSC2)cc1 | 7.0 |
| c1ccc(SC2CCCCC2)cc1 | 5.4 |
| CS[C@H]1CCc2cc(C)ccc2C1 | 1.6 |
| c1scc2c1CC[C@H]1CCCC[C@H]21 | 0.6 |
| CC(C)(C)[C@H]1Cc2ccccc2S1 | 0.0 |

C12H16F2N2O (±0.7 kcal/mol)

| isomer | enthalpy above the lowest of these (kcal/mol) |
| --- | --- |
| O[C@H](c1ncncc1C(F)F)C1CCCCC1 | 4.4 |
| CC(=O)Nc1c(C)cc(N(C)C)cc1C(F)F | 0.0 |